Bonds broken and formed, computed (isolated molecules, 298.15 K, bond dissociation enthalpies in kJ/mol, from a machine-learned potential, ±3 kJ/mol):

CC(=O)NC=CCCc1ccccc1 + chloromethane (CCl) -> CC=CNC(C)=O + ClCCc1ccccc1: ΔH 4.9 kJ/mol
  broken: C-C in CC(=O)NC=CCCc1ccccc1 440.6, C-Cl in chloromethane (CCl) 349.7
  formed: C-C in CC=CNC(C)=O 427.6, C-Cl in ClCCc1ccccc1 357.8